**Calculated bond lengths and angles (isolated molecules, atoms numbered as in the SMILES, hydrogens last)**

O=C[C@@H]1CC[C@@H](Br)C[C@@H](Nc2ccnnc2)CN1

| bond | length (Å) |
| --- | --- |
| O1=C2 | 1.205 |
| C2-C3 | 1.510 |
| C3-C4 | 1.525 |
| C4-C5 | 1.528 |
| C5-C6 | 1.528 |
| C6-Br7 | 1.973 |
| C6-C8 | 1.532 |
| C8-C9 | 1.531 |
| C9-N10 | 1.452 |
| N10-C11 | 1.367 |
| C11:C12 | 1.386 |
| C12:C13 | 1.393 |
| C13:N14 | 1.328 |
| N14:N15 | 1.340 |
| N15:C16 | 1.318 |
| C9-C17 | 1.532 |
| C17-N18 | 1.453 |
| N18-C3 | 1.440 |
| C16:C11 | 1.411 |
| C2-H19 | 1.105 |
| C3-H20 | 1.107 |
| C4-H21 | 1.090 |
| C4-H22 | 1.093 |
| C5-H23 | 1.092 |
| C5-H24 | 1.091 |
| C6-H25 | 1.082 |
| C8-H26 | 1.089 |
| C8-H27 | 1.094 |
| C9-H28 | 1.096 |
| N10-H29 | 1.005 |
| C12-H30 | 1.079 |
| C13-H31 | 1.082 |
| C16-H32 | 1.084 |
| C17-H33 | 1.094 |
| C17-H34 | 1.091 |
| N18-H35 | 1.009 |

| angle | value (degrees) |
| --- | --- |
| O1-C2-C3 | 123.8 |
| C2-C3-C4 | 111.2 |
| C2-C3-N18 | 109.6 |
| C4-C3-N18 | 112.3 |
| C3-C4-C5 | 115.9 |
| C4-C5-C6 | 116.1 |
| C5-C6-Br7 | 106.4 |
| C5-C6-C8 | 116.0 |
| Br7-C6-C8 | 109.2 |
| C6-C8-C9 | 114.0 |
| C8-C9-N10 | 108.3 |
| C8-C9-C17 | 115.0 |
| N10-C9-C17 | 109.6 |
| C9-N10-C11 | 123.2 |

O=C[C@@H]1CC[C@@H](Br)C[C@H](Nc2ccnnc2)CN1

| bond | length (Å) |
| --- | --- |
| O1=C2 | 1.206 |
| C2-C3 | 1.511 |
| C3-C4 | 1.526 |
| C4-C5 | 1.527 |
| C5-C6 | 1.538 |
| C6-Br7 | 1.974 |
| C6-C8 | 1.527 |
| C8-C9 | 1.531 |
| C9-N10 | 1.458 |
| N10-C11 | 1.380 |
| C11:C12 | 1.389 |
| C12:C13 | 1.385 |
| C13:N14 | 1.334 |
| N14:N15 | 1.330 |
| N15:C16 | 1.328 |
| C9-C17 | 1.531 |
| C17-N18 | 1.461 |
| N18-C3 | 1.444 |
| C16:C11 | 1.406 |
| C2-H19 | 1.103 |
| C3-H20 | 1.103 |
| C4-H21 | 1.093 |
| C4-H22 | 1.093 |
| C5-H23 | 1.087 |
| C5-H24 | 1.093 |
| C6-H25 | 1.086 |
| C8-H26 | 1.092 |
| C8-H27 | 1.088 |
| C9-H28 | 1.089 |
| N10-H29 | 1.010 |
| C12-H30 | 1.082 |
| C13-H31 | 1.081 |
| C16-H32 | 1.080 |
| C17-H33 | 1.092 |
| C17-H34 | 1.094 |
| N18-H35 | 1.012 |

| angle | value (degrees) |
| --- | --- |
| O1-C2-C3 | 123.7 |
| C2-C3-C4 | 109.1 |
| C2-C3-N18 | 110.0 |
| C4-C3-N18 | 113.4 |
| C3-C4-C5 | 114.0 |
| C4-C5-C6 | 114.9 |
| C5-C6-Br7 | 108.3 |
| C5-C6-C8 | 115.9 |
| Br7-C6-C8 | 106.8 |
| C6-C8-C9 | 117.1 |
| C8-C9-N10 | 109.4 |
| C8-C9-C17 | 116.0 |
| N10-C9-C17 | 110.2 |
| C9-N10-C11 | 121.2 |

O=C[C@@H]1CC[C@@](/C=C(\Br)[C@@H]2CCCCO2)(C(F)F)NCN1C=O

| bond | length (Å) |
| --- | --- |
| O1=C2 | 1.204 |
| C2-C3 | 1.518 |
| C3-C4 | 1.531 |
| C4-C5 | 1.529 |
| C5-C6 | 1.546 |
| C6-C7 | 1.516 |
| C7=C8 | 1.330 |
| C8-Br9 | 1.901 |
| C8-C10 | 1.507 |
| C10-C11 | 1.528 |
| C11-C12 | 1.525 |
| C12-C13 | 1.523 |
| C13-C14 | 1.516 |
| C14-O15 | 1.422 |
| C6-C16 | 1.529 |
| C16-F17 | 1.350 |
| C16-F18 | 1.366 |
| C6-N19 | 1.462 |
| N19-C20 | 1.444 |
| C20-N21 | 1.455 |
| N21-C22 | 1.360 |
| C22=O23 | 1.214 |
| N21-C3 | 1.444 |
| O15-C10 | 1.413 |
| C2-H24 | 1.105 |
| C3-H25 | 1.092 |
| C4-H26 | 1.090 |
| C4-H27 | 1.092 |
| C5-H28 | 1.092 |
| C5-H29 | 1.088 |
| C7-H30 | 1.083 |
| C10-H31 | 1.100 |
| C11-H32 | 1.093 |
| C11-H33 | 1.089 |
| C12-H34 | 1.090 |
| C12-H35 | 1.094 |
| C13-H36 | 1.092 |
| C13-H37 | 1.091 |
| C14-H38 | 1.097 |
| C14-H39 | 1.087 |
| C16-H40 | 1.088 |
| N19-H41 | 1.012 |
| C20-H42 | 1.089 |
| C20-H43 | 1.089 |
| C22-H44 | 1.100 |

| angle | value (degrees) |
| --- | --- |
| O1-C2-C3 | 123.8 |
| C2-C3-C4 | 108.4 |
| C2-C3-N21 | 111.3 |
| C4-C3-N21 | 113.1 |
| C3-C4-C5 | 113.4 |
| C4-C5-C6 | 113.6 |
| C5-C6-C7 | 113.8 |
| C5-C6-C16 | 107.5 |
| C5-C6-N19 | 113.8 |
| C7-C6-C16 | 108.1 |
| C7-C6-N19 | 106.8 |
| C16-C6-N19 | 106.6 |
| C6-C7-C8 | 131.8 |
| C7-C8-Br9 | 124.6 |

O=C[C@@H]1CC[C@@](/C=C(\Br)[C@H]2CCCCO2)(C(F)F)NCN1C=O

| bond | length (Å) |
| --- | --- |
| O1=C2 | 1.207 |
| C2-C3 | 1.516 |
| C3-C4 | 1.532 |
| C4-C5 | 1.525 |
| C5-C6 | 1.532 |
| C6-C7 | 1.516 |
| C7=C8 | 1.332 |
| C8-Br9 | 1.896 |
| C8-C10 | 1.502 |
| C10-C11 | 1.526 |
| C11-C12 | 1.525 |
| C12-C13 | 1.524 |
| C13-C14 | 1.517 |
| C14-O15 | 1.421 |
| C6-C16 | 1.531 |
| C16-F17 | 1.361 |
| C16-F18 | 1.362 |
| C6-N19 | 1.469 |
| N19-C20 | 1.441 |
| C20-N21 | 1.473 |
| N21-C22 | 1.356 |
| C22=O23 | 1.215 |
| N21-C3 | 1.451 |
| O15-C10 | 1.414 |
| C2-H24 | 1.104 |
| C3-H25 | 1.094 |
| C4-H26 | 1.091 |
| C4-H27 | 1.089 |
| C5-H28 | 1.088 |
| C5-H29 | 1.090 |
| C7-H30 | 1.084 |
| C10-H31 | 1.099 |
| C11-H32 | 1.092 |
| C11-H33 | 1.091 |
| C12-H34 | 1.094 |
| C12-H35 | 1.090 |
| C13-H36 | 1.092 |
| C13-H37 | 1.091 |
| C14-H38 | 1.087 |
| C14-H39 | 1.098 |
| C16-H40 | 1.087 |
| N19-H41 | 1.009 |
| C20-H42 | 1.092 |
| C20-H43 | 1.090 |
| C22-H44 | 1.101 |

| angle | value (degrees) |
| --- | --- |
| O1-C2-C3 | 124.0 |
| C2-C3-C4 | 113.4 |
| C2-C3-N21 | 110.3 |
| C4-C3-N21 | 113.5 |
| C3-C4-C5 | 113.7 |
| C4-C5-C6 | 114.0 |
| C5-C6-C7 | 112.8 |
| C5-C6-C16 | 109.9 |
| C5-C6-N19 | 109.3 |
| C7-C6-C16 | 108.5 |
| C7-C6-N19 | 105.8 |
| C16-C6-N19 | 110.6 |
| C6-C7-C8 | 131.6 |
| C7-C8-Br9 | 124.2 |